# Deprotonation enthalpies, computed (gas phase, 298.15 K, machine-learned potential, ±1.9 kJ/mol)

## O=CCC(=O)C=CO

ion formed,atom,deprotonation enthalpy (kJ/mol)
O=C[CH-]C(=O)C=CO,C,1379.7
O=CCC(=O)C=C[O-],O,1393.1

## COCOCCN

ion formed,atom,deprotonation enthalpy (kJ/mol)
COCOCC[NH-],N,1648.8